# Calculated tautomeric equilibria (gas phase, 298.15 K, machine-learned potential, ±0.018 eV)

tautomer A         tautomer B         ΔH (A to B) (eV)  ΔG (A to B) (eV)  B at equilibrium (%)
CCc1cc(C=O)n[nH]1  CCc1cc(C=O)[nH]n1  -0.021            -0.019            68
CCc1cc(C=O)n[nH]1  CCC1=CC(C=O)N=N1   1.319             1.300             <1
CCc1cc(C=O)n[nH]1  CCC1=CC(=CO)N=N1   0.987             1.001             <1